# Calculated heats of reaction (isolated molecules, 298.15 K, machine-learned potential, ±4 kJ/mol)

reaction: ΔH (kJ/mol), ΔG (kJ/mol)
O=CCC(=O)c1cc(C2CC2)ccc1[N+](=O)[O-] + water (O) -> O=CCC(=O)c1cccc(C2CC2)c1 + nitric acid (O[N+](=O)[O-]): 107, 100
O=CCC(=O)c1ccc([N+](=O)[O-])c(C=O)c1 + water (O) -> O=CCC(=O)c1cccc(C=O)c1 + nitric acid (O[N+](=O)[O-]): 97, 90